Conformers of CC/C(=N/COc1ncsn1)[C@H]1C[C@H]2CCC[C@H]2C1, calculated (gas phase, atoms numbered as in the SMILES, hydrogens last, from a machine-learned potential, ±0.1 kcal/mol)

conformer,shape,relative energy (kcal/mol)
1,C1-C2-C3-N4 -8°; C3-N4-C5-O6 -179°; N4-C5-O6-C7 -178°; C5-O6-C7-N8 179°; C2-C3-C12-C13 -83°,0.00
2,C1-C2-C3-N4 -85°; C3-N4-C5-O6 180°; N4-C5-O6-C7 68°; C5-O6-C7-N8 17°; C2-C3-C12-C13 -40°,1.32
3,C1-C2-C3-N4 8°; C3-N4-C5-O6 178°; N4-C5-O6-C7 179°; C5-O6-C7-N8 -180°; C2-C3-C12-C13 -34°,1.39
4,C1-C2-C3-N4 99°; C3-N4-C5-O6 -148°; N4-C5-O6-C7 72°; C5-O6-C7-N8 12°; C2-C3-C12-C13 -15°,1.65
5,C1-C2-C3-N4 -6°; C3-N4-C5-O6 -176°; N4-C5-O6-C7 -68°; C5-O6-C7-N8 -17°; C2-C3-C12-C13 -84°,2.02